# Electron affinities of radicals (computed, isolated molecules, 298.15 K, ±2 kJ/mol)

radical: anion; electron affinity (kJ/mol)
C=CCN(CC=NO)Cc1nnc(N(C)C2C[N]2)o1: C=CCN(CC=NO)Cc1nnc(N(C)C2C[N-]2)o1; 169.6
C=CCN(CC=N[O])Cc1nnc(N(C)C2CN2)o1: C=CCN(CC=N[O-])Cc1nnc(N(C)C2CN2)o1; 192.5
C=CCC[CH]S(=O)(=O)C=C: C=CCC[CH-]S(=O)(=O)C=C; 212.5
[O]c1ccccc1S: [O-]c1ccccc1S; 239.3
Oc1ccccc1[S]: Oc1ccccc1[S-]; 252.0
C[Si](C)(C)C1=N[N]C(C2CC2)=C1: C[Si](C)(C)c1cc(C2CC2)[n-]n1; 275.4